## Geometry (computed, gas phase, Å, at the energy minimum)

43
C16H22N4O
H 5.077 -0.347 -3.311
H 0.601 0.789 3.035
C -0.462 0.601 2.882
C -2.539 -1.337 -0.643
H 2.192 2.224 -2.755
O 0.227 -0.854 -3.789
N -4.515 -0.462 2.491
H 5.160 1.957 -3.114
H 1.787 0.757 -4.620
H -0.102 -1.532 2.771
N 2.723 0.779 -4.236
C -1.214 0.685 4.212
C -1.635 -1.184 -1.701
C 3.008 1.972 -3.441
H -1.125 1.694 4.613
H -4.702 -1.250 3.100
H -2.915 -0.595 4.692
C -2.214 -1.122 2.104
H 3.181 2.827 -4.091
H 4.224 1.947 -1.629
H -0.724 0.025 4.930
C 4.264 0.019 -2.688
C 2.938 -0.342 -3.349
H -2.482 -2.083 2.550
C -0.677 -0.765 2.251
C -3.128 -0.037 2.645
C 0.629 -0.743 -2.637
H -3.348 1.085 4.463
H 2.120 -0.407 -1.335
N 1.910 -0.485 -2.317
C 4.260 1.565 -2.647
H -1.938 -1.291 -2.732
H -5.144 0.279 2.775
C -1.982 -1.166 0.608
C -0.294 -0.884 -1.458
C -2.706 0.289 4.082
C -0.631 -0.861 0.739
H -0.819 1.375 2.199
H -3.581 -1.566 -0.815
H 4.367 -0.439 -1.705
H -3.007 0.856 2.027
N 0.249 -0.711 -0.233
H 2.965 -1.263 -3.927
SMILES: N[C@H]1CCC[C@@H]2c3nc(C(=O)N[C@@H]4CCCN4)ccc3[C@H]12

17
C5H8O4
H -2.121 2.473 -0.044
C -0.733 0.342 0.577
C -2.628 1.702 0.531
C 2.080 -0.576 -0.047
O -0.087 1.251 1.029
H -2.559 1.943 1.588
C -0.213 -1.042 0.245
O 1.100 -1.253 0.689
H 3.018 -0.675 0.504
H 1.874 0.498 -0.122
O 1.672 -1.990 -1.958
H -0.841 -1.773 0.749
H -3.663 1.611 0.223
H -0.318 -1.207 -0.830
C 2.312 -1.112 -1.437
H 3.142 -0.614 -1.973
O -2.036 0.422 0.275
SMILES: COC(=O)COCC=O